## Proton affinities (computed, isolated molecules, 298.15 K, machine-learned potential, ±2 kJ/mol)

### O=C(O)CC1COC1=O

ion formed,atom,proton affinity (kJ/mol)
O=C(O)CC1COC1=[OH+],O,839.8

### O=C1OCC1C1CCC1

ion formed,atom,proton affinity (kJ/mol)
[OH+]=C1OCC1C1CCC1,O,813.9

### O=C1OCC1C1CO1

ion formed,atom,proton affinity (kJ/mol)
[OH+]=C1OCC1C1CO1,O,799.1
O=C1OCC1C1C[OH+]1,O,791.3

### O=C1OCC1CCl

ion formed,atom,proton affinity (kJ/mol)
[OH+]=C1OCC1CCl,O,793.7

### O=C1OCC1CF

ion formed,atom,proton affinity (kJ/mol)
[OH+]=C1OCC1CF,O,791.9

### O=C1OCC1Cc1ccccc1

ion formed,atom,proton affinity (kJ/mol)
[OH+]=C1OCC1Cc1ccccc1,O,828.2